Calculated conformers (gas phase, atoms numbered as in the SMILES, hydrogens last, machine-learned potential, ±0.4 kJ/mol):

**O=C(NCC(F)(F)F)c1cccc(F)c1**

{"conformer": "1", "shape": "O1-C2-N3-C4 -3°; C2-N3-C4-C5 -114°; N3-C4-C5-F6 -178°; O1-C2-C9-C10 155°", "relative_energy_kj_per_mol": 0.00}
{"conformer": "2", "shape": "O1-C2-N3-C4 -5°; C2-N3-C4-C5 -101°; N3-C4-C5-F6 -178°; O1-C2-C9-C10 -157°", "relative_energy_kj_per_mol": 0.38}
{"conformer": "3", "shape": "O1-C2-N3-C4 154°; C2-N3-C4-C5 135°; N3-C4-C5-F6 177°; O1-C2-C9-C10 134°", "relative_energy_kj_per_mol": 18.44}
{"conformer": "4", "shape": "O1-C2-N3-C4 -150°; C2-N3-C4-C5 83°; N3-C4-C5-F6 -61°; O1-C2-C9-C10 44°", "relative_energy_kj_per_mol": 18.53}
{"conformer": "5", "shape": "O1-C2-N3-C4 -156°; C2-N3-C4-C5 -133°; N3-C4-C5-F6 -178°; O1-C2-C9-C10 43°", "relative_energy_kj_per_mol": 19.20}

**C=C[C@@H](CF)OC(C)=N**

{"conformer": "1", "shape": "C1-C2-C3-C4 114°; C2-C3-C4-F5 53°; C2-C3-O6-C7 157°; C3-O6-C7-C8 -179°", "relative_energy_kj_per_mol": 0.00}
{"conformer": "2", "shape": "C1-C2-C3-C4 -110°; C2-C3-C4-F5 -170°; C2-C3-O6-C7 89°; C3-O6-C7-C8 179°", "relative_energy_kj_per_mol": 0.58}
{"conformer": "3", "shape": "C1-C2-C3-C4 -124°; C2-C3-C4-F5 -61°; C2-C3-O6-C7 154°; C3-O6-C7-C8 -178°", "relative_energy_kj_per_mol": 1.50}
{"conformer": "4", "shape": "C1-C2-C3-C4 -126°; C2-C3-C4-F5 56°; C2-C3-O6-C7 156°; C3-O6-C7-C8 -179°", "relative_energy_kj_per_mol": 1.64}
{"conformer": "5", "shape": "C1-C2-C3-C4 113°; C2-C3-C4-F5 -65°; C2-C3-O6-C7 154°; C3-O6-C7-C8 -178°", "relative_energy_kj_per_mol": 3.35}

**O=C(O)N(Oc1ccccc1)B(O)O**

{"conformer": "1", "shape": "O1-C2-O3-H15 176°; O1-C2-N4-O5 -179°; C2-N4-O5-C6 -105°; N4-O5-C6-C7 -164°; C2-N4-B12-O13 -176°; hydrogen bond O14-H···O1 1.89 Å", "relative_energy_kj_per_mol": 0.00}
{"conformer": "2", "shape": "O1-C2-O3-H15 0°; O1-C2-N4-O5 -176°; C2-N4-O5-C6 -93°; N4-O5-C6-C7 2°; C2-N4-B12-O13 -179°; hydrogen bond O14-H···O1 1.89 Å", "relative_energy_kj_per_mol": 0.39}
{"conformer": "3", "shape": "O1-C2-O3-H15 176°; O1-C2-N4-O5 -179°; C2-N4-O5-C6 -100°; N4-O5-C6-C7 9°; C2-N4-B12-O13 9°; hydrogen bond O13-H···O1 1.92 Å", "relative_energy_kj_per_mol": 6.16}
{"conformer": "4", "shape": "O1-C2-O3-H15 179°; O1-C2-N4-O5 -6°; C2-N4-O5-C6 83°; N4-O5-C6-C7 5°; C2-N4-B12-O13 172°; hydrogen bond O3-H···O14 1.80 Å", "relative_energy_kj_per_mol": 16.23}

**COc1ccc(C(=O)C(=O)N(C)C)cc1**

{"conformer": "1", "shape": "C1-O2-C3-C4 179°; C5-C6-C7-O8 -3°; C6-C7-C9-O10 60°; C7-C9-N11-C12 0°", "relative_energy_kj_per_mol": 0.00}
{"conformer": "2", "shape": "C1-O2-C3-C4 -1°; C5-C6-C7-O8 180°; C6-C7-C9-O10 62°; C7-C9-N11-C12 3°", "relative_energy_kj_per_mol": 0.07}
{"conformer": "3", "shape": "C1-O2-C3-C4 179°; C5-C6-C7-O8 180°; C6-C7-C9-O10 -61°; C7-C9-N11-C12 -1°", "relative_energy_kj_per_mol": 0.59}
{"conformer": "4", "shape": "C1-O2-C3-C4 -179°; C5-C6-C7-O8 -180°; C6-C7-C9-O10 63°; C7-C9-N11-C12 -174°", "relative_energy_kj_per_mol": 0.63}